**Bonds broken and formed, computed (gas phase, 298.15 K, bond dissociation enthalpies in kcal/mol, ±0.5 kcal/mol)**

COc1cc(SC)n[nH]1 + water, O → methanol, CO + CSc1cc(O)[nH]n1
Broken: C-O in COc1cc(SC)n[nH]1 55.4, O-H in water, O 118.6
Formed: C-O in methanol, CO 91.8, O-H in CSc1cc(O)[nH]n1 76.6
ΔH = 174.0 - 168.4 = 5.6 kcal/mol